**Heart of single atoms of C, C20, calculated**

Start (Å):
C -0.10 1.48 0.01
C 0.74 2.70 -0.04
C 1.83 3.39 -0.08
C 3.17 3.30 0.07
C 4.16 2.33 0.02
C 4.62 0.99 0.05
C 4.11 -0.22 -0.09
C 3.17 -1.37 0.03
C 2.18 -2.23 -0.00
C 1.30 -3.22 0.05
C 0.29 -4.29 -0.07
C -1.23 -3.29 0.10
C -2.19 -2.35 -0.02
C -3.28 -1.31 -0.17
C -4.19 -0.30 -0.08
C -4.56 0.98 -0.06
C -4.19 2.39 -0.01
C -3.14 3.31 -0.02
C -1.77 3.33 0.01
C -0.58 2.63 -0.08

Relaxed: C20
Energy released: 11.7 eV, ±2%

---

**Pair of linked rings of single atoms of Cl and O, Cl12O12**

Start (Å):
Cl (4.30, -0.02, -0.03); Cl (3.50, 2.11, 0.01); Cl (2.09, 3.54, 0.06); Cl (0.13, 4.20, 0.06); Cl (-2.20, 3.80, 0.13); Cl (-3.65, 2.04, 0.05); Cl (-4.12, -0.03, -0.02); Cl (-3.51, -2.11, -0.03); Cl (-2.16, -3.80, 0.02); Cl (-0.01, -4.11, 0.04); Cl (1.92, -3.57, -0.05); Cl (3.59, -2.06, -0.10); O (8.64, 0.06, 0.06); O (7.89, -0.02, 2.14); O (6.30, 0.01, 3.55); O (4.36, -0.08, 4.18); O (2.18, 0.03, 3.69); O (0.64, 0.04, 2.01); O (0.33, -0.04, 0.07); O (0.66, -0.11, -2.01); O (2.20, -0.02, -3.81); O (4.26, -0.00, -4.21); O (6.31, -0.04, -3.45); O (7.95, 0.01, -2.00)

Relaxed: 6 Cl2, 5 O2 and 2 O
Energy released: 3213 kJ/mol, ±2%

Relaxed positions (Å):
Cl 5.22 -1.07 0.12
Cl 3.47 1.60 0.20
Cl 2.20 3.12 0.37
Cl -1.05 3.43 0.40
Cl -2.70 4.54 0.47
Cl -4.59 1.95 0.23
Cl -5.73 0.32 0.08
Cl -4.22 -2.55 0.03
Cl -3.75 -4.48 -0.03
Cl -0.51 -4.41 0.02
Cl 1.47 -4.63 0.13
Cl 3.57 -2.17 0.05
O 9.71 0.39 -0.06
O 6.89 1.57 -0.74
O 6.53 1.31 2.23
O 5.68 1.26 3.08
O 2.97 0.06 2.95
O 0.42 0.16 1.01
O 0.23 -1.01 0.80
O 0.82 -1.63 -1.85
O 3.44 -0.26 -2.90
O 4.46 0.36 -3.06
O 7.09 1.68 -1.92
O 9.98 0.27 -1.23

---

**Tree of single atoms of Al and O, Al8O4**

Start (Å):
Al -0.07 0.01 0.04
Al -0.06 1.61 -0.05
Al 0.07 3.36 0.08
Al -0.05 5.04 -0.02
Al -0.06 6.70 0.05
Al 0.03 8.41 -0.05
O -3.66 3.57 0.03
O -1.85 2.95 -0.08
O 1.79 2.95 -0.03
O 3.68 3.65 0.00
Al -2.30 6.58 0.06
Al 2.28 6.52 0.06

Relaxed: Al8O4
Energy released: 1233 kcal/mol, ±2%

---

**Tree of single atoms of C and N, C6N6**

Start (Å):
N (-0.02, -0.01, -0.01); C (-0.07, 1.35, 0.08); C (0.04, 2.90, -0.06); C (-0.02, 4.22, -0.08); N (-0.01, 5.70, 0.02); N (0.06, 6.94, 0.05); N (-3.10, 3.05, -0.02); C (-1.56, 2.56, 0.04); N (1.40, 2.53, -0.03); N (3.03, 2.89, 0.02); C (-2.12, 5.55, 0.05); C (2.04, 5.54, -0.06)

Relaxed: C6N6
Energy released: 2865 kJ/mol, ±2%

Relaxed positions (Å):
N 0.27 0.73 -0.01
C -0.11 1.83 0.01
C -0.51 3.20 0.02
C 0.52 4.17 -0.02
N -0.07 5.51 -0.01
N -0.46 6.54 0.00
N -3.09 3.18 0.11
C -1.83 3.60 0.07
N 2.59 3.20 -0.09
N 3.38 2.39 -0.12
C -2.91 4.53 0.10
C 1.87 4.30 -0.07

Heated to 2200 K, 1.5 ps at each temperature: C6N2 and 2 N2

---

**Tree of single atoms of C, C12**

Start (Å):
C (-0.10, -0.01, -0.00); C (-0.03, 1.40, 0.04); C (0.01, 2.67, 0.07); C (-0.05, 4.12, 0.12); C (-0.08, 5.11, -0.05); C (0.04, 6.65, 0.02); C (-2.82, 2.86, -0.01); C (-1.41, 2.35, 0.09); C (1.48, 2.44, -0.02); C (2.88, 2.83, -0.05); C (-1.85, 5.16, 0.02); C (1.99, 5.31, -0.09)

Relaxed: C12
Energy released: 23.0 eV, ±2%

Relaxed positions (Å):
C (0.00, -0.59, 0.08); C (-0.79, 0.47, 0.06); C (0.04, 3.01, 0.00); C (-0.59, 4.30, -0.03); C (-0.30, 5.69, -0.03); C (1.57, 7.50, 0.04); C (-2.06, 1.28, 0.04); C (-0.85, 1.88, 0.02); C (1.38, 2.87, 0.02); C (2.66, 2.72, 0.02); C (-1.64, 5.15, -0.08); C (0.64, 6.61, 0.00)

---

**Wheel of single atoms of Cl, Na and O, Na9Cl9O9**

Start (Å):
O (5.70, -0.05, -0.02); Na (5.23, 1.94, -0.01); Cl (4.17, 3.52, -0.06); O (2.88, 5.10, 0.04); Na (0.94, 5.43, 0.00); Cl (-0.91, 5.52, 0.04); O (-2.87, 4.95, -0.05); Na (-4.16, 3.60, 0.10); Cl (-5.23, 1.85, 0.01); O (-5.75, -0.05, -0.02); Na (-5.16, -1.92, -0.02); Cl (-4.24, -3.57, -0.01); O (-2.85, -4.88, 0.07); Na (-0.90, -5.43, 0.01); Cl (0.86, -5.32, -0.00); O (2.90, -4.98, 0.02); Na (4.16, -3.54, -0.00); Cl (5.34, -1.85, -0.01); O (-3.80, -0.06, -0.01); Na (-1.95, -0.04, -0.05); Cl (0.11, 0.01, -0.04); O (1.93, -0.04, -0.00); Na (3.86, 0.06, -0.00); Cl (0.07, -3.85, 0.03); O (0.09, -1.86, -0.01); Na (0.00, 1.81, 0.12); Cl (-0.06, 3.84, 0.01)

Relaxed: Na9Cl9O9
Energy released: 4666 kJ/mol, ±2%

Heated to 2200 K, 1.5 ps at each temperature: Na9Cl7O9 and Cl2 (chlorine)